A relaxed molecule: calculated positions (Å); atoms in the order of the SMILES, hydrogens last

## COC(=O)[C@H]1C=CCC[C@H]1C1CCC1

atom x y z
C1 -3.549 -0.079 1.367
O2 -2.414 -0.784 0.857
C3 -1.987 -0.357 -0.346
O4 -2.533 0.519 -0.966
C5 -0.760 -1.124 -0.779
C6 -0.445 -0.866 -2.226
C7 0.802 -0.816 -2.699
C8 2.019 -0.990 -1.840
C9 1.666 -1.529 -0.457
C10 0.446 -0.822 0.134
C11 0.700 0.667 0.306
C12 1.923 1.094 1.152
C13 1.088 2.282 1.674
C14 -0.181 1.504 1.269
H15 -4.389 -0.168 0.684
H16 -3.310 0.973 1.501
H17 -3.778 -0.543 2.320
H18 -1.011 -2.181 -0.644
H19 -1.284 -0.714 -2.891
H20 0.956 -0.622 -3.754
H21 2.725 -1.662 -2.333
H22 2.534 -0.029 -1.754
H23 1.450 -2.597 -0.533
H24 2.518 -1.422 0.216
H25 0.237 -1.242 1.122
H26 0.735 1.162 -0.667
H27 2.860 1.303 0.638
H28 2.107 0.369 1.947
H29 1.202 2.565 2.717
H30 1.224 3.162 1.048
H31 -0.542 0.885 2.092
H32 -1.012 2.062 0.844